Computed conformers of COCCOC(=O)CN(C)C (isolated molecules, atoms numbered as in the SMILES, hydrogens last, ±0.4 kJ/mol)

conformer: shape | relative energy (kJ/mol)
1: C1-O2-C3-C4 -179°; O2-C3-C4-O5 71°; C3-C4-O5-C6 -179°; C4-O5-C6-O7 -1°; O5-C6-C8-N9 179° | 0.00
2: C1-O2-C3-C4 -177°; O2-C3-C4-O5 64°; C3-C4-O5-C6 79°; C4-O5-C6-O7 3°; O5-C6-C8-N9 85° | 0.68
3: C1-O2-C3-C4 177°; O2-C3-C4-O5 -67°; C3-C4-O5-C6 -82°; C4-O5-C6-O7 -2°; O5-C6-C8-N9 176° | 1.65
4: C1-O2-C3-C4 178°; O2-C3-C4-O5 -70°; C3-C4-O5-C6 175°; C4-O5-C6-O7 1°; O5-C6-C8-N9 179° | 2.57
5: C1-O2-C3-C4 179°; O2-C3-C4-O5 -71°; C3-C4-O5-C6 174°; C4-O5-C6-O7 2°; O5-C6-C8-N9 95° | 2.71